Torsional profiles, computed (gas phase, the rest relaxed at each angle, atoms numbered as in the SMILES, hydrogens last, ±0.1 kcal/mol)

CC(=O)[C@@H]1CC1=O

C1-C2-C4-C5 angle (degrees): torsional energy (kcal/mol)
0: 3.1
30: 2.3
60: 2.9
90: 4.6
120: 4.7
150: 1.6
180: 0.0
210: 0.8
240: 2.8
270: 4.9
300: 6.4
330: 5.4

CC[C@@H]1N[C@@H]1C=O

C1-C2-C3-N4 angle (degrees): torsional energy (kcal/mol)
0: 2.9
30: 2.4
60: 3.0
90: 4.5
120: 2.1
150: 0.0
180: 1.0
210: 2.5
240: 1.5
270: 0.0
300: 0.8
330: 2.7

C=C/C=N/Br

0: 3.1
30: 3.1
60: 4.6
90: 6.8
120: 5.5
150: 1.7
180: 0.0
210: 1.7
240: 5.5
270: 6.8
300: 4.6
330: 3.1

COc1ccc(C2(C)OCCO2)cc1

C1-O2-C3-C4 angle (degrees): torsional energy (kcal/mol)
0: 0.0
30: 1.1
60: 2.8
90: 3.1
120: 2.8
150: 1.2
180: 0.0
210: 1.2
240: 2.8
270: 3.1
300: 2.8
330: 1.1

[SiH3]/C=C/c1ccccc1

C2-C3-C4-C5 angle (degrees): torsional energy (kcal/mol)
0: 0.0
30: 0.4
60: 2.4
90: 4.0
120: 2.4
150: 0.4
180: 0.0
210: 0.4
240: 2.4
270: 4.0
300: 2.4
330: 0.4